Calculated reaction enthalpies from bond strengths (gas phase, 298.15 K, bond dissociation enthalpies in kJ/mol, machine-learned potential, ±2 kJ/mol)

C#CCc1ccco1 (2-propargylfuran) + ClCl (chlorine) → Clc1ccco1 (2-chlorofuran) + C#CCCl (chloromethylacetylene): ΔH -62.1 kJ/mol
  broken: C-C in C#CCc1ccco1 (2-propargylfuran) 410.3, Cl-Cl in ClCl (chlorine) 242.0
  formed: C-Cl in Clc1ccco1 (2-chlorofuran) 423.1, C-Cl in C#CCCl (chloromethylacetylene) 291.3